Vibrations (computed, isolated molecules, harmonic)

CCO[C@H]1[C@H]2CCC[C@@H]2CC[C@@H]1Br, C11H19BrO

Harmonic vibrations (cm^-1): 51, 55, 71, 81, 99, 128, 193, 214, 246, 261, 300, 312, 341, 381, 449, 478, 526, 592, 621, 677, 740, 777, 805, 823, 863, 886, 910, 916, 932, 958, 979, 1012, 1028, 1036, 1086, 1097, 1114, 1125, 1125, 1152, 1156, 1168, 1190, 1204, 1221, 1229, 1251, 1268, 1288, 1308, 1316, 1319, 1325, 1329, 1348, 1357, 1366, 1388, 1395, 1408, 1413, 1416, 1444, 1477, 1492, 1493, 1497, 1502, 1508, 1522, 1533, 2992, 3005, 3015, 3025, 3027, 3029, 3032, 3036, 3049, 3054, 3066, 3079, 3089, 3095, 3099, 3113, 3117, 3131, 3134
Zero-point energy: 179.8 kcal/mol
Entropy at 298.15 K (vibrations below 60 cm^-1 counted as 60): 490.8 J/(mol K)
Rotational constants (GHz): 0.623, 0.479, 0.336

CCO[C@H]1[C@H](C(F)F)[C@H]2CCN[C@H]2CN[C@H]1Br, C11H19BrF2N2O

Harmonic vibrations (cm^-1): 39, 58, 62, 86, 97, 104, 109, 130, 179, 191, 206, 231, 263, 268, 282, 321, 338, 369, 415, 428, 461, 523, 546, 573, 601, 640, 674, 677, 741, 776, 802, 831, 834, 879, 897, 920, 939, 947, 984, 1019, 1026, 1050, 1070, 1078, 1093, 1123, 1128, 1142, 1157, 1163, 1173, 1188, 1192, 1201, 1219, 1239, 1248, 1274, 1277, 1296, 1317, 1325, 1333, 1345, 1359, 1360, 1375, 1386, 1403, 1406, 1411, 1420, 1438, 1441, 1447, 1476, 1493, 1505, 1509, 1509, 1527, 1527, 1531, 2970, 2994, 3004, 3021, 3041, 3042, 3051, 3052, 3058, 3077, 3102, 3108, 3132, 3139, 3142, 3168, 3170, 3517, 3585
Zero-point energy: 193.0 kcal/mol
Entropy at 298.15 K (vibrations below 60 cm^-1 counted as 60): 555.4 J/(mol K)
Rotational constants (GHz): 0.471, 0.309, 0.221

CCO[C@H]1[C@H](C(F)F)[C@@H]2CCN[C@H]2CN[C@@H]1Br, C11H19BrF2N2O

Harmonic vibrations (cm^-1): 29, 40, 43, 94, 102, 122, 125, 153, 156, 194, 216, 236, 249, 259, 280, 300, 339, 381, 408, 421, 465, 474, 528, 564, 584, 608, 624, 640, 761, 773, 804, 824, 846, 891, 900, 929, 948, 966, 978, 1006, 1030, 1047, 1054, 1064, 1094, 1124, 1128, 1143, 1149, 1155, 1156, 1178, 1189, 1190, 1218, 1233, 1258, 1263, 1291, 1299, 1310, 1317, 1330, 1353, 1360, 1368, 1371, 1388, 1393, 1406, 1411, 1420, 1431, 1433, 1458, 1474, 1492, 1499, 1505, 1509, 1518, 1518, 1540, 3007, 3017, 3033, 3043, 3049, 3058, 3060, 3067, 3074, 3087, 3105, 3112, 3129, 3132, 3134, 3136, 3152, 3552, 3586
Zero-point energy: 192.8 kcal/mol
Entropy at 298.15 K (vibrations below 60 cm^-1 counted as 60): 554.6 J/(mol K)
Rotational constants (GHz): 0.468, 0.294, 0.200